**Computed bonds broken and formed (gas phase, 298.15 K, bond dissociation enthalpies in kcal/mol, from a machine-learned potential, ±0.6 kcal/mol)**

C#CCNC(=O)OCCc1ccccc1 + O (water) → C#CCNC(=O)OCCO + c1ccccc1 (benzene)
Broken: C-C in C#CCNC(=O)OCCc1ccccc1 104.2, O-H in O (water) 118.6
Formed: C-O in C#CCNC(=O)OCCO 96.5, C-H in c1ccccc1 (benzene) 112.6
ΔH = 222.8 - 209.1 = 13.7 kcal/mol